Calculated bond dissociation enthalpy by substituent (isolated molecules, 298.15 K, machine-learned potential, ±0.5 kcal/mol):

substituent: molecule, product, bond dissociation enthalpy (kcal/mol)
formyl: C#CCOCC=O, C#CCO[CH]C=O + [H], 83.6
methoxycarbonyl: C#CCOCC(=O)OC, C#CCO[CH]C(=O)OC + [H], 88.3
benzyl: C#CCOCCc1ccccc1, C#CCO[CH]Cc1ccccc1 + [H], 96.1
H: methoxymethylacetylene (C#CCOC), C#CCO[CH2] + [H], 97.0
hydroxy: C#CCOCO, C#CCO[CH]O + [H], 97.0
methoxy: C#CCOCOC, C#CCO[CH]OC + [H], 97.9
methylsulfonyl: C#CCOCS(C)(=O)=O, C#CCO[CH]S(C)(=O)=O + [H], 98.4
acetoxy: C#CCOCOC(C)=O, C#CCO[CH]OC(C)=O + [H], 99.1